Reaction enthalpies from bond strengths (computed, isolated molecules, 298.15 K, bond dissociation enthalpies in kcal/mol, machine-learned potential, ±0.5 kcal/mol):

CC(C)C1CCN(Br)C1 + chlorine (ClCl) -> CC(C)C1(Cl)CCN(Br)C1 + hydrogen chloride (Cl): ΔH -30.8 kcal/mol
  broken: C-H in CC(C)C1CCN(Br)C1 96.7, Cl-Cl in chlorine (ClCl) 57.8
  formed: C-Cl in CC(C)C1(Cl)CCN(Br)C1 82.3, H-Cl in hydrogen chloride (Cl) 103.0

CC(C)C1CCN(C(C)(C)C)C1 + hydrogen fluoride (F) -> fluoromethane (CF) + CC(C)C1CCN(C(C)C)C1: ΔH 14.6 kcal/mol
  broken: C-C in CC(C)C1CCN(C(C)(C)C)C1 79.7, F-H in hydrogen fluoride (F) 136.3
  formed: C-F in fluoromethane (CF) 110.3, C-H in CC(C)C1CCN(C(C)C)C1 91.1

CC(C)C1CCN(F)C1 + methane (C) -> CC(C)(C)C1CCN(F)C1 + hydrogen ([H][H]): ΔH 11.2 kcal/mol
  broken: C-H in CC(C)C1CCN(F)C1 97.2, C-H in methane (C) 104.7
  formed: C-C in CC(C)(C)C1CCN(F)C1 86.6, H-H in hydrogen ([H][H]) 104.1